## Conformers of CC(=O)C/C=C(/O)CCN, calculated (isolated molecules, atoms numbered as in the SMILES, hydrogens last, ±0.4 kJ/mol)

conformer	shape	energy above the lowest (kJ/mol)
1	C1-C2-C4-C5 75°; C2-C4-C5-C6 78°; C5-C6-O7-H17 163°; C5-C6-C8-C9 -127°; C6-C8-C9-N10 -67°; hydrogen bond O7-H···N10 1.86 Å	0.0
2	C1-C2-C4-C5 -70°; C2-C4-C5-C6 -73°; C5-C6-O7-H17 167°; C5-C6-C8-C9 -131°; C6-C8-C9-N10 -67°; hydrogen bond O7-H···N10 1.85 Å	1.8
3	C1-C2-C4-C5 -169°; C2-C4-C5-C6 106°; C5-C6-O7-H17 3°; C5-C6-C8-C9 -95°; C6-C8-C9-N10 65°	8.0